Calculated conformers (isolated molecules, atoms numbered as in the SMILES, hydrogens last, ±0.4 kJ/mol)

CC[C@@H]1CC(=O)N(C#N)C1:

conformer  shape              ΔE (kJ/mol)
1          C1-C2-C3-C4 -63°   0.0
2          C1-C2-C3-C4 -175°  2.0
3          C1-C2-C3-C4 -70°   2.2
4          C1-C2-C3-C4 59°    3.0
5          C1-C2-C3-C4 56°    5.8

CC[C@@H]1CC(=O)N(C)C1:

conformer  shape              ΔE (kJ/mol)
1          C1-C2-C3-C4 -64°   0.0
2          C1-C2-C3-C4 180°   0.2
3          C1-C2-C3-C4 -71°   2.1
4          C1-C2-C3-C4 -174°  2.1
5          C1-C2-C3-C4 58°    2.6

CC[C@@H]1CC(=O)N(C2CC2)C1:

conformer  shape                                ΔE (kJ/mol)
1          C1-C2-C3-C4 -64°; C5-N7-C8-C9 63°    0.0
2          C1-C2-C3-C4 -180°; C5-N7-C8-C9 132°  0.1
3          C1-C2-C3-C4 -175°; C5-N7-C8-C9 -61°  1.7
4          C1-C2-C3-C4 -71°; C5-N7-C8-C9 -130°  1.9
5          C1-C2-C3-C4 59°; C5-N7-C8-C9 -60°    2.8